Relaxed molecules: calculated positions (Å); atoms in the order of the SMILES, hydrogens last

27
C11H10N2O4
C 2.447 -1.370 2.933
O 1.189 -1.258 2.250
C 1.288 -1.084 0.935
O 2.324 -0.962 0.332
C -0.074 -1.076 0.283
C -0.510 -2.495 -0.090
O -0.409 -3.492 0.572
N -1.081 -2.410 -1.345
C -0.991 -1.161 -1.943
O -1.489 -0.863 -2.995
C -0.122 -0.300 -1.038
C -0.554 1.131 -0.897
C -1.891 1.514 -0.931
C -2.210 2.850 -0.722
N -1.307 3.805 -0.486
C -0.027 3.427 -0.459
C 0.396 2.119 -0.658
H 3.034 -0.467 2.786
H 2.196 -1.502 3.978
H 2.998 -2.226 2.555
H -0.810 -0.699 0.996
H -1.509 -3.200 -1.799
H 0.882 -0.333 -1.471
H -2.676 0.800 -1.136
H -3.243 3.171 -0.751
H 0.697 4.209 -0.271
H 1.450 1.874 -0.628

SMILES: COC(=O)[C@@H]1C(=O)NC(=O)[C@H]1c1ccncc1


16
C6H6O2SSi
O 1.297 -1.640 -0.479
C 1.516 -0.453 -0.597
Si 3.174 0.278 -1.268
C 0.492 0.632 -0.228
O 0.875 1.778 -0.419
C -0.819 0.311 0.309
C -1.389 -0.915 0.579
C -2.695 -0.795 1.102
C -3.086 0.514 1.220
S -1.886 1.606 0.701
H 4.022 -0.892 -1.552
H 2.923 1.038 -2.501
H 3.799 1.123 -0.238
H -0.877 -1.845 0.401
H -3.317 -1.630 1.380
H -4.027 0.888 1.588

SMILES: O=C([SiH3])C(=O)c1cccs1